**Geometry of CP(C)[C@@]12CCOC[C@@H]1CC2, C9H17OP, calculated (gas phase, Å, at the energy minimum)**

Rotational constants (GHz): 1.510, 0.760, 0.694

28
CP(C)[C@@]12CCOC[C@@H]1CC2 C9H17OP
C 1.1134 0.8111 -1.6839
P -1.1410 -1.1207 0.7569
H -2.9242 0.4926 1.1921
C 2.4763 -0.1455 0.3827
C 1.2699 1.1109 1.9234
H -0.9018 0.0419 -2.0558
H -1.9741 -3.1202 -0.2872
O 2.4633 1.0349 1.1626
H 1.5497 1.7687 -1.4045
H 3.4149 -0.1394 -0.1715
C -0.4079 0.7717 -1.4147
C -0.0970 0.2029 -0.0041
H 1.1406 0.1889 2.5034
H -2.9539 -0.0314 -0.5044
H -0.9603 1.7097 -1.4499
H 1.2438 -1.2356 -0.9777
H 1.4568 0.5349 -2.6787
H 0.2342 2.2878 0.4923
H 2.4752 -1.0173 1.0500
H -0.2829 -2.8850 -0.6991
C 0.0756 1.3427 1.0169
H -1.5387 -1.9524 -1.5432
H -0.8293 1.4624 1.6189
C 1.2971 -0.2283 -0.5595
H 1.3996 1.9408 2.6152
C -2.7992 -0.3589 0.5250
H -3.5629 -1.0935 0.7784
C -1.2371 -2.3738 -0.5835